# Computed bond lengths and angles of CS(=O)(=O)CC(=O)OC(=O)CCO (gas phase, atoms numbered as in the SMILES, hydrogens last)

{"bond": "C1-S2", "length_angstrom": 1.760}
{"bond": "S2=O3", "length_angstrom": 1.429}
{"bond": "S2=O4", "length_angstrom": 1.439}
{"bond": "S2-C5", "length_angstrom": 1.789}
{"bond": "C5-C6", "length_angstrom": 1.508}
{"bond": "C6=O7", "length_angstrom": 1.195}
{"bond": "C6-O8", "length_angstrom": 1.354}
{"bond": "O8-C9", "length_angstrom": 1.417}
{"bond": "C9=O10", "length_angstrom": 1.185}
{"bond": "C9-C11", "length_angstrom": 1.501}
{"bond": "C11-C12", "length_angstrom": 1.518}
{"bond": "C12-O13", "length_angstrom": 1.415}

{"angle": "C1-S2-O3", "value_degrees": 109.3}
{"angle": "C1-S2-O4", "value_degrees": 108.2}
{"angle": "C1-S2-C5", "value_degrees": 104.4}
{"angle": "O3-S2-O4", "value_degrees": 119.6}
{"angle": "O3-S2-C5", "value_degrees": 107.0}
{"angle": "O4-S2-C5", "value_degrees": 107.3}
{"angle": "S2-C5-C6", "value_degrees": 110.3}
{"angle": "C5-C6-O7", "value_degrees": 123.7}
{"angle": "C5-C6-O8", "value_degrees": 110.0}
{"angle": "O7-C6-O8", "value_degrees": 126.2}
{"angle": "C6-O8-C9", "value_degrees": 118.8}
{"angle": "O8-C9-O10", "value_degrees": 121.5}
{"angle": "O8-C9-C11", "value_degrees": 110.6}
{"angle": "O10-C9-C11", "value_degrees": 127.7}